## Bonds broken and formed (computed, isolated molecules, 298.15 K, bond dissociation enthalpies in kcal/mol, machine-learned potential, ±0.5 kcal/mol)

COC1CCC(F)CC1 + N -> COC1CCC(N)CC1 + F: ΔH 0.1 kcal/mol
  broken: C-F in COC1CCC(F)CC1 116.0, N-H in N 107.2
  formed: C-N in COC1CCC(N)CC1 86.8, F-H in F 136.3